# Calculated conformers (gas phase, atoms numbered as in the SMILES, hydrogens last, ±0.1 kcal/mol)

## CN[C@H]1CCCC[C@H]1[C@@H](O)c1nc(F)cs1

conformer	shape	ΔE (kcal/mol)
1	C1-N2-C3-C4 82°; C7-C8-C9-O10 61°; C8-C9-O10-H32 43°; C8-C9-C11-N12 -78°; N2 on C3 axial; C9 on C8 equatorial; hydrogen bond O10-H···N2 1.87 Å	0.00
2	C1-N2-C3-C4 59°; C7-C8-C9-O10 170°; C8-C9-O10-H32 75°; C8-C9-C11-N12 -69°; N2 on C3 axial; C9 on C8 equatorial	2.52
3	C1-N2-C3-C4 39°; C7-C8-C9-O10 53°; C8-C9-O10-H32 34°; C8-C9-C11-N12 -80°; N2 on C3 axial; C9 on C8 equatorial; hydrogen bond N2-H···N12 2.21 Å; hydrogen bond O10-H···N2 2.02 Å	2.99

## CN[C@H]1CCCC[C@@H]1[C@@H](O)c1nc(F)cs1

conformer	shape	ΔE (kcal/mol)
1	C1-N2-C3-C4 82°; C7-C8-C9-O10 163°; C8-C9-O10-H32 44°; C8-C9-C11-N12 54°; N2 on C3 equatorial; C9 on C8 equatorial; hydrogen bond O10-H···N2 1.88 Å	0.00
2	C1-N2-C3-C4 83°; C7-C8-C9-O10 171°; C8-C9-O10-H32 42°; C8-C9-C11-N12 -68°; N2 on C3 equatorial; C9 on C8 equatorial; hydrogen bond O10-H···N2 1.84 Å	1.99
3	C1-N2-C3-C4 58°; C7-C8-C9-O10 -75°; C8-C9-O10-H32 -74°; C8-C9-C11-N12 57°; N2 on C3 equatorial; C9 on C8 equatorial	3.58
4	C1-N2-C3-C4 80°; C7-C8-C9-O10 -61°; C8-C9-O10-H32 119°; C8-C9-C11-N12 -118°; N2 on C3 equatorial; C9 on C8 equatorial; hydrogen bond O10-H···N12 2.07 Å	4.43

## CS(=O)(=O)[C@]12CC[C@H](S(N)(=O)=O)[C@H]1CCN2

conformer	shape	ΔE (kcal/mol)
1	C1-S2-C5-C6 -63°; C7-C8-S9-N10 -48°; C8-S9-N10-H25 148°; hydrogen bond N10-H···O3 2.05 Å	0.00
2	C1-S2-C5-C6 50°; C7-C8-S9-N10 64°; C8-S9-N10-H25 114°	0.37
3	C1-S2-C5-C6 178°; C7-C8-S9-N10 -43°; C8-S9-N10-H25 145°; hydrogen bond N10-H···O4 2.05 Å	0.98
4	C1-S2-C5-C6 51°; C7-C8-S9-N10 -179°; C8-S9-N10-H25 -114°	1.57
5	C1-S2-C5-C6 -74°; C7-C8-S9-N10 -61°; C8-S9-N10-H25 114°	1.77

## CS(=O)(=O)[C@]12CC[C@@H](S(N)(=O)=O)[C@H]1CCN2

conformer	shape	ΔE (kcal/mol)
1	C1-S2-C5-C6 179°; C7-C8-S9-N10 -72°; C8-S9-N10-H25 123°	0.00
2	C1-S2-C5-C6 -57°; C7-C8-S9-N10 174°; C8-S9-N10-H25 110°	0.49
3	C1-S2-C5-C6 -59°; C7-C8-S9-N10 -72°; C8-S9-N10-H25 126°	0.81
4	C1-S2-C5-C6 179°; C7-C8-S9-N10 175°; C8-S9-N10-H25 108°	0.96
5	C1-S2-C5-C6 178°; C7-C8-S9-N10 48°; C8-S9-N10-H25 120°	1.52

## CS(=O)(=O)[C@]12CC[C@@H](S(N)(=O)=O)[C@@H]1CCN2

conformer	shape	ΔE (kcal/mol)
1	C1-S2-C5-C6 -71°; C7-C8-S9-N10 -63°; C8-S9-N10-H25 -111°	0.00
2	C1-S2-C5-C6 -72°; C7-C8-S9-N10 -177°; C8-S9-N10-H25 -124°	0.19
3	C1-S2-C5-C6 -76°; C7-C8-S9-N10 59°; C8-S9-N10-H25 -117°	0.81
4	C1-S2-C5-C6 -37°; C7-C8-S9-N10 180°; C8-S9-N10-H25 -126°	0.88
5	C1-S2-C5-C6 -41°; C7-C8-S9-N10 56°; C8-S9-N10-H25 117°	1.26

## CC(=O)C1(NO)CCCC1

conformer	shape	ΔE (kcal/mol)
1	C1-C2-C4-N5 172°; C2-C4-N5-O6 -61°; C4-N5-O6-H15 66°; hydrogen bond O6-H···O3 2.10 Å	0.00
2	C1-C2-C4-N5 -37°; C2-C4-N5-O6 -53°; C4-N5-O6-H15 -119°	0.31
3	C1-C2-C4-N5 -34°; C2-C4-N5-O6 -52°; C4-N5-O6-H15 -120°	0.68
4	C1-C2-C4-N5 -22°; C2-C4-N5-O6 -77°; C4-N5-O6-H15 133°	1.27
5	C1-C2-C4-N5 -156°; C2-C4-N5-O6 -159°; C4-N5-O6-H15 -129°	1.33